# Bond lengths and angles (computed, gas phase, atoms numbered as in the SMILES, hydrogens last)

## NC[C@@H](F)C(=O)Nc1nc(B(O)O)cnc1NC(=O)N[C@H]1CS1

{"bond": "N1-C2", "length_angstrom": 1.459}
{"bond": "C2-C3", "length_angstrom": 1.534}
{"bond": "C3-F4", "length_angstrom": 1.391}
{"bond": "C3-C5", "length_angstrom": 1.515}
{"bond": "C5=O6", "length_angstrom": 1.212}
{"bond": "C5-N7", "length_angstrom": 1.368}
{"bond": "N7-C8", "length_angstrom": 1.408}
{"bond": "C8:N9", "length_angstrom": 1.308}
{"bond": "N9:C10", "length_angstrom": 1.359}
{"bond": "C10-B11", "length_angstrom": 1.565}
{"bond": "B11-O12", "length_angstrom": 1.358}
{"bond": "B11-O13", "length_angstrom": 1.357}
{"bond": "C10:C14", "length_angstrom": 1.382}
{"bond": "C14:N15", "length_angstrom": 1.340}
{"bond": "N15:C16", "length_angstrom": 1.328}
{"bond": "C16-N17", "length_angstrom": 1.367}
{"bond": "N17-C18", "length_angstrom": 1.398}
{"bond": "C18=O19", "length_angstrom": 1.218}
{"bond": "C18-N20", "length_angstrom": 1.357}
{"bond": "N20-C21", "length_angstrom": 1.409}
{"bond": "C21-C22", "length_angstrom": 1.471}
{"bond": "C22-S23", "length_angstrom": 1.819}
{"bond": "C16:C8", "length_angstrom": 1.428}
{"bond": "S23-C21", "length_angstrom": 1.842}

{"angle": "N1-C2-C3", "value_degrees": 110.7}
{"angle": "C2-C3-F4", "value_degrees": 108.3}
{"angle": "C2-C3-C5", "value_degrees": 109.3}
{"angle": "F4-C3-C5", "value_degrees": 110.5}
{"angle": "C3-C5-O6", "value_degrees": 121.0}
{"angle": "C3-C5-N7", "value_degrees": 114.4}
{"angle": "O6-C5-N7", "value_degrees": 124.2}
{"angle": "C5-N7-C8", "value_degrees": 121.7}
{"angle": "N7-C8-N9", "value_degrees": 117.8}
{"angle": "N7-C8-C16", "value_degrees": 120.0}
{"angle": "N9-C8-C16", "value_degrees": 122.0}
{"angle": "C8-N9-C10", "value_degrees": 118.5}
{"angle": "N9-C10-B11", "value_degrees": 116.1}
{"angle": "N9-C10-C14", "value_degrees": 119.1}

## NC[C@@H](F)C(=O)c1ccccc1

{"bond": "N1-C2", "length_angstrom": 1.457}
{"bond": "C2-C3", "length_angstrom": 1.511}
{"bond": "C3-F4", "length_angstrom": 1.393}
{"bond": "C3-C5", "length_angstrom": 1.529}
{"bond": "C5=O6", "length_angstrom": 1.215}
{"bond": "C5-C7", "length_angstrom": 1.487}
{"bond": "C7:C8", "length_angstrom": 1.396}
{"bond": "C8:C9", "length_angstrom": 1.390}
{"bond": "C9:C10", "length_angstrom": 1.390}
{"bond": "C10:C11", "length_angstrom": 1.393}
{"bond": "C11:C12", "length_angstrom": 1.386}
{"bond": "C12:C7", "length_angstrom": 1.397}

{"angle": "N1-C2-C3", "value_degrees": 108.8}
{"angle": "C2-C3-F4", "value_degrees": 109.3}
{"angle": "C2-C3-C5", "value_degrees": 112.6}
{"angle": "F4-C3-C5", "value_degrees": 107.6}
{"angle": "C3-C5-O6", "value_degrees": 119.7}
{"angle": "C3-C5-C7", "value_degrees": 118.7}
{"angle": "O6-C5-C7", "value_degrees": 121.6}
{"angle": "C5-C7-C8", "value_degrees": 122.2}
{"angle": "C5-C7-C12", "value_degrees": 118.1}
{"angle": "C8-C7-C12", "value_degrees": 119.7}
{"angle": "C7-C8-C9", "value_degrees": 120.0}
{"angle": "C8-C9-C10", "value_degrees": 120.1}
{"angle": "C9-C10-C11", "value_degrees": 120.1}
{"angle": "C10-C11-C12", "value_degrees": 119.9}

## NC[C@@H](F)C1SCCS1

{"bond": "N1-C2", "length_angstrom": 1.458}
{"bond": "C2-C3", "length_angstrom": 1.514}
{"bond": "C3-F4", "length_angstrom": 1.397}
{"bond": "C3-C5", "length_angstrom": 1.522}
{"bond": "C5-S6", "length_angstrom": 1.806}
{"bond": "S6-C7", "length_angstrom": 1.803}
{"bond": "C7-C8", "length_angstrom": 1.515}
{"bond": "C8-S9", "length_angstrom": 1.814}
{"bond": "S9-C5", "length_angstrom": 1.826}

{"angle": "N1-C2-C3", "value_degrees": 110.0}
{"angle": "C2-C3-F4", "value_degrees": 107.0}
{"angle": "C2-C3-C5", "value_degrees": 114.5}
{"angle": "F4-C3-C5", "value_degrees": 107.2}
{"angle": "C3-C5-S6", "value_degrees": 112.4}
{"angle": "C3-C5-S9", "value_degrees": 110.2}
{"angle": "S6-C5-S9", "value_degrees": 109.0}
{"angle": "C5-S6-C7", "value_degrees": 94.4}
{"angle": "S6-C7-C8", "value_degrees": 106.9}
{"angle": "C7-C8-S9", "value_degrees": 108.0}
{"angle": "C8-S9-C5", "value_degrees": 97.8}

## NC[C@@H](N)C1(B(O)OCCO)CC1

{"bond": "N1-C2", "length_angstrom": 1.458}
{"bond": "C2-C3", "length_angstrom": 1.527}
{"bond": "C3-N4", "length_angstrom": 1.473}
{"bond": "C3-C5", "length_angstrom": 1.513}
{"bond": "C5-B6", "length_angstrom": 1.567}
{"bond": "B6-O7", "length_angstrom": 1.362}
{"bond": "B6-O8", "length_angstrom": 1.364}
{"bond": "O8-C9", "length_angstrom": 1.421}
{"bond": "C9-C10", "length_angstrom": 1.512}
{"bond": "C10-O11", "length_angstrom": 1.420}
{"bond": "C5-C12", "length_angstrom": 1.530}
{"bond": "C12-C13", "length_angstrom": 1.491}
{"bond": "C13-C5", "length_angstrom": 1.506}

{"angle": "N1-C2-C3", "value_degrees": 111.0}
{"angle": "C2-C3-N4", "value_degrees": 107.3}
{"angle": "C2-C3-C5", "value_degrees": 113.5}
{"angle": "N4-C3-C5", "value_degrees": 108.5}
{"angle": "C3-C5-B6", "value_degrees": 117.9}
{"angle": "C3-C5-C12", "value_degrees": 115.5}
{"angle": "C3-C5-C13", "value_degrees": 117.2}
{"angle": "B6-C5-C12", "value_degrees": 114.9}
{"angle": "B6-C5-C13", "value_degrees": 118.9}
{"angle": "C12-C5-C13", "value_degrees": 58.8}
{"angle": "C5-B6-O7", "value_degrees": 122.0}
{"angle": "C5-B6-O8", "value_degrees": 118.0}
{"angle": "O7-B6-O8", "value_degrees": 120.0}
{"angle": "B6-O8-C9", "value_degrees": 120.0}